A distorted molecule, calculated positions (Å) and forces (eV/Å, ±0.009). Atoms in the order of the SMILES, hydrogens last

O=C(Cc1ccncc1)[C@H](O)Cl

Energy above the relaxed shape: 4.655 eV

Positions:
O1 1.911 -1.156 -1.880
C2 1.056 -0.246 -1.471
C3 1.240 0.704 -0.104
C4 0.350 0.249 0.799
C5 -0.636 1.158 1.432
C6 -1.496 0.698 2.316
N7 -1.678 -0.542 2.728
C8 -1.007 -1.436 2.076
C9 0.144 -1.146 1.325
C10 -0.006 0.273 -2.259
O11 -0.378 -0.704 -3.210
Cl12 0.646 2.003 -3.065
H13 1.390 1.564 -0.346
H14 2.230 0.266 0.115
H15 -0.571 2.010 0.901
H16 -2.280 1.492 2.684
H17 -0.876 -2.486 2.464
H18 0.839 -2.001 0.911
H19 -0.917 0.564 -1.811
H20 0.284 -1.311 -3.408

Forces:
O1 -4.496 4.132 2.178
C2 6.143 -1.094 1.058
C3 4.088 -12.214 -2.529
C4 -6.765 -3.157 7.288
C5 4.554 -3.903 -3.297
C6 -4.509 2.766 2.410
N7 -1.701 0.177 0.392
C8 4.318 -2.544 0.999
C9 1.843 1.574 -3.772
C10 -1.186 -1.703 -4.741
O11 -2.396 3.292 0.881
Cl12 -0.512 -1.922 0.872
H13 0.774 10.185 -2.613
H14 0.037 0.452 0.409
H15 -0.636 3.615 -0.519
H16 1.560 -1.684 -0.235
H17 -1.425 0.906 -0.354
H18 -1.543 1.691 0.969
H19 -0.509 0.651 0.789
H20 2.359 -1.221 -0.187